Conformers (computed, isolated molecules, atoms numbered as in the SMILES, hydrogens last, ±0.1 kcal/mol):

O=C([C@H]1C[C@@H]1C(F)(F)CCC(F)F)[C@H]1SCSC[C@@H]1OC(F)(F)F

| conformer | shape | relative energy (kcal/mol) |
| --- | --- | --- |
| 1 | O1-C2-C3-C4 -32°; C4-C5-C6-F7 90°; C5-C6-C9-C10 -62°; C6-C9-C10-C11 180°; C9-C10-C11-F12 57°; C2 on C14 axial; O20 on C19 axial | 0.00 |
| 2 | O1-C2-C3-C4 -41°; C4-C5-C6-F7 73°; C5-C6-C9-C10 58°; C6-C9-C10-C11 179°; C9-C10-C11-F12 177°; C2 on C14 axial; O20 on C19 axial | 0.23 |
| 3 | O1-C2-C3-C4 -34°; C4-C5-C6-F7 -34°; C5-C6-C9-C10 -179°; C6-C9-C10-C11 -175°; C9-C10-C11-F12 -60°; C2 on C14 axial; O20 on C19 axial | 1.50 |
| 4 | O1-C2-C3-C4 -40°; C4-C5-C6-F7 -33°; C5-C6-C9-C10 -179°; C6-C9-C10-C11 -178°; C9-C10-C11-F12 -179°; C2 on C14 equatorial; O20 on C19 equatorial | 1.99 |
| 5 | O1-C2-C3-C4 -34°; C4-C5-C6-F7 -33°; C5-C6-C9-C10 179°; C6-C9-C10-C11 177°; C9-C10-C11-F12 61°; C2 on C14 equatorial; O20 on C19 equatorial | 2.07 |

O=C([C@H]1C[C@H]2CCC[C@H]2CCN1)[C@H]1CN1C(=O)O

| conformer | shape | relative energy (kcal/mol) |
| --- | --- | --- |
| 1 | O1-C2-C3-C4 -6°; O1-C2-C13-C14 92°; C14-N15-C16-O17 38°; N15-C16-O18-H38 1°; hydrogen bond O18-H···N12 1.86 Å | 0.00 |
| 2 | O1-C2-C3-C4 103°; O1-C2-C13-C14 -6°; C14-N15-C16-O17 126°; N15-C16-O18-H38 -176°; hydrogen bond N12-H···O17 2.28 Å | 1.24 |
| 3 | O1-C2-C3-C4 -122°; O1-C2-C13-C14 -19°; C14-N15-C16-O17 130°; N15-C16-O18-H38 -176° | 1.26 |
| 4 | O1-C2-C3-C4 -134°; O1-C2-C13-C14 -20°; C14-N15-C16-O17 -49°; N15-C16-O18-H38 177° | 2.43 |
| 5 | O1-C2-C3-C4 -120°; O1-C2-C13-C14 -20°; C14-N15-C16-O17 130°; N15-C16-O18-H38 -176° | 2.60 |

O=C([C@H]1C[C@H]2CCC[C@@H]2CCN1)[C@H]1CN1C(=O)O

| conformer | shape | relative energy (kcal/mol) |
| --- | --- | --- |
| 1 | O1-C2-C3-C4 0°; O1-C2-C13-C14 -36°; C14-N15-C16-O17 -46°; N15-C16-O18-H38 178° | 0.00 |
| 2 | O1-C2-C3-C4 -7°; O1-C2-C13-C14 -19°; C14-N15-C16-O17 130°; N15-C16-O18-H38 -176° | 0.03 |
| 3 | O1-C2-C3-C4 -9°; O1-C2-C13-C14 -19°; C14-N15-C16-O17 130°; N15-C16-O18-H38 -176° | 1.00 |
| 4 | O1-C2-C3-C4 -125°; O1-C2-C13-C14 1°; C14-N15-C16-O17 -89°; N15-C16-O18-H38 5° | 3.41 |
| 5 | O1-C2-C3-C4 -11°; O1-C2-C13-C14 -20°; C14-N15-C16-O17 -36°; N15-C16-O18-H38 0° | 4.50 |

O=C(C1C[C@H]2CCCC[C@@H]2C1)n1cnnc1

| conformer | shape | relative energy (kcal/mol) |
| --- | --- | --- |
| 1 | O1-C2-C3-C4 -102°; O1-C2-N12-C13 1°; C4 on C5 equatorial; C11 on C10 equatorial | 0.00 |
| 2 | O1-C2-C3-C4 -123°; O1-C2-N12-C13 0°; C4 on C5 equatorial; C11 on C10 equatorial | 2.52 |
| 3 | O1-C2-C3-C4 -104°; O1-C2-N12-C13 -180° | 5.99 |

O=C([C@H]1C[C@@H]2CCCC[C@@H]2C1)n1cnnc1

| conformer | shape | relative energy (kcal/mol) |
| --- | --- | --- |
| 1 | O1-C2-C3-C4 -13°; O1-C2-N12-C13 178°; C4 on C5 axial; C11 on C10 equatorial | 0.00 |
| 2 | O1-C2-C3-C4 -102°; O1-C2-N12-C13 -1°; C4 on C5 axial; C11 on C10 equatorial | 0.01 |
| 3 | O1-C2-C3-C4 124°; O1-C2-N12-C13 -180°; C4 on C5 axial; C11 on C10 equatorial | 2.21 |
| 4 | O1-C2-C3-C4 -102°; O1-C2-N12-C13 -178° | 3.16 |
| 5 | O1-C2-C3-C4 -11°; O1-C2-N12-C13 180° | 3.99 |

O=C([C@@H]1C[C@@H]2CCCC[C@@H]2C1)n1cnnc1

| conformer | shape | relative energy (kcal/mol) |
| --- | --- | --- |
| 1 | O1-C2-C3-C4 106°; O1-C2-N12-C13 0°; C4 on C5 equatorial; C11 on C10 axial | 0.00 |
| 2 | O1-C2-C3-C4 16°; O1-C2-N12-C13 0°; C4 on C5 equatorial; C11 on C10 axial | 0.38 |
| 3 | O1-C2-C3-C4 99°; O1-C2-N12-C13 -1° | 3.82 |
| 4 | O1-C2-C3-C4 18°; O1-C2-N12-C13 -180° | 3.82 |